Effects of one substituent (computed, isolated molecules, 298.15 K, ±2 kJ/mol)

Bond dissociation enthalpy:

| substituent | molecule | product | bond dissociation enthalpy (kJ/mol) |
| --- | --- | --- | --- |
| vinyl | C=CCC(C)CO | C=C[CH]C(C)CO + [H] | 360.0 |
| phenyl | CC(CO)Cc1ccccc1 | CC([CH]c1ccccc1)CO + [H] | 366.7 |
| ethynyl | C#CCC(C)CO | C#C[CH]C(C)CO + [H] | 371.2 |
| formyl | CC(CO)CC=O | CC([CH]C=O)CO + [H] | 379.6 |
| acetyl | CC(=O)CC(C)CO | CC(=O)[CH]C(C)CO + [H] | 384.8 |
| methylthio | CSCC(C)CO | CS[CH]C(C)CO + [H] | 387.7 |
| amino | CC(CN)CO | CC([CH]N)CO + [H] | 388.1 |
| dimethylamino | CC(CO)CN(C)C | CC([CH]N(C)C)CO + [H] | 390.8 |
| hydroxy | CC(CO)CO | CC([CH]O)CO + [H] | 392.2 |
| cyano | CC(CO)CC#N | CC([CH]C#N)CO + [H] | 393.0 |
| mercapto | CC(CO)CS | CC([CH]S)CO + [H] | 394.0 |
| methoxycarbonyl | COC(=O)CC(C)CO | COC(=O)[CH]C(C)CO + [H] | 394.3 |
| carbamoyl | CC(CO)CC(N)=O | CC([CH]C(N)=O)CO + [H] | 396.0 |
| carboxy | CC(CO)CC(=O)O | CC([CH]C(=O)O)CO + [H] | 400.3 |
| cyclopropyl | CC(CO)CC1CC1 | CC([CH]C1CC1)CO + [H] | 400.4 |
| methoxy | COCC(C)CO | CO[CH]C(C)CO + [H] | 404.1 |
| acetamido | CC(=O)NCC(C)CO | CC(=O)N[CH]C(C)CO + [H] | 405.2 |
| tert-butyl | CC(CO)CC(C)(C)C | CC([CH]C(C)(C)C)CO + [H] | 409.2 |
| nitro | CC(CO)C[N+](=O)[O-] | CC([CH][N+](=O)[O-])CO + [H] | 409.3 |
| benzyl | CC(CO)CCc1ccccc1 | CC([CH]Cc1ccccc1)CO + [H] | 410.2 |
| methyl | CCC(C)CO | C[CH]C(C)CO + [H] | 410.9 |
| hydroxymethyl | CC(CO)CCO | CC([CH]CO)CO + [H] | 411.7 |
| chloro | CC(CO)CCl | CC([CH]Cl)CO + [H] | 412.8 |
| isopropyl | CC(C)CC(C)CO | CC(C)[CH]C(C)CO + [H] | 412.9 |
| ethyl | CCCC(C)CO | CC[CH]C(C)CO + [H] | 414.2 |
| bromo | CC(CO)CBr | CC([CH]Br)CO + [H] | 414.8 |
| aminomethyl | CC(CO)CCN | CC([CH]CN)CO + [H] | 415.9 |
| methylsulfonyl | CC(CO)CS(C)(=O)=O | CC([CH]S(C)(=O)=O)CO + [H] | 418.3 |
| fluoro | CC(CO)CF | CC([CH]F)CO + [H] | 419.3 |
| acetoxy | CC(=O)OCC(C)CO | CC(=O)O[CH]C(C)CO + [H] | 422.2 |
| H | CC(C)CO | [CH2]C(C)CO + [H] | 424.8 |
| trifluoromethyl | CC(CO)CC(F)(F)F | CC([CH]C(F)(F)F)CO + [H] | 424.9 |

| substituent | molecule | product | bond dissociation enthalpy (kJ/mol) |
| --- | --- | --- | --- |
| bromo | O=CCC(O)CBr | O=CC[C](O)CBr + [H] | 373.4 |
| aminomethyl | NCCC(O)CC=O | NCC[C](O)CC=O + [H] | 381.7 |
| acetoxy | CC(=O)OCC(O)CC=O | CC(=O)OC[C](O)CC=O + [H] | 382.1 |
| chloro | O=CCC(O)CCl | O=CC[C](O)CCl + [H] | 383.5 |
| mercapto | O=CCC(O)CS | O=CC[C](O)CS + [H] | 384.0 |
| methylsulfonyl | CS(=O)(=O)CC(O)CC=O | CS(=O)(=O)C[C](O)CC=O + [H] | 384.3 |
| dimethylamino | CN(C)CC(O)CC=O | CN(C)C[C](O)CC=O + [H] | 386.4 |
| tert-butyl | CC(C)(C)CC(O)CC=O | CC(C)(C)C[C](O)CC=O + [H] | 387.1 |
| fluoro | O=CCC(O)CF | O=CC[C](O)CF + [H] | 390.2 |
| methylthio | CSCC(O)CC=O | CSC[C](O)CC=O + [H] | 390.2 |
| hydroxymethyl | O=CCC(O)CCO | O=CC[C](O)CCO + [H] | 390.7 |
| amino | NCC(O)CC=O | NC[C](O)CC=O + [H] | 390.9 |
| carbamoyl | NC(=O)CC(O)CC=O | NC(=O)C[C](O)CC=O + [H] | 391.1 |
| trifluoromethyl | O=CCC(O)CC(F)(F)F | O=CC[C](O)CC(F)(F)F + [H] | 391.2 |
| acetyl | CC(=O)CC(O)CC=O | CC(=O)C[C](O)CC=O + [H] | 391.4 |
| isopropyl | CC(C)CC(O)CC=O | CC(C)C[C](O)CC=O + [H] | 391.4 |
| acetamido | CC(=O)NCC(O)CC=O | CC(=O)NC[C](O)CC=O + [H] | 391.5 |
| ethyl | CCCC(O)CC=O | CCC[C](O)CC=O + [H] | 391.6 |
| H | CC(O)CC=O | C[C](O)CC=O + [H] | 392.6 |
| vinyl | C=CCC(O)CC=O | C=CC[C](O)CC=O + [H] | 393.0 |
| cyclopropyl | O=CCC(O)CC1CC1 | O=CC[C](O)CC1CC1 + [H] | 393.3 |
| phenyl | O=CCC(O)Cc1ccccc1 | O=CC[C](O)Cc1ccccc1 + [H] | 393.4 |
| carboxy | O=CCC(O)CC(=O)O | O=CC[C](O)CC(=O)O + [H] | 393.6 |
| formyl | O=CCC(O)CC=O | O=CC[C](O)CC=O + [H] | 393.6 |
| methyl | CCC(O)CC=O | CC[C](O)CC=O + [H] | 394.0 |
| methoxy | COCC(O)CC=O | COC[C](O)CC=O + [H] | 394.0 |
| benzyl | O=CCC(O)CCc1ccccc1 | O=CC[C](O)CCc1ccccc1 + [H] | 394.4 |
| methoxycarbonyl | COC(=O)CC(O)CC=O | COC(=O)C[C](O)CC=O + [H] | 394.9 |
| nitro | O=CCC(O)C[N+](=O)[O-] | O=CC[C](O)C[N+](=O)[O-] + [H] | 395.1 |
| hydroxy | O=CCC(O)CO | O=CC[C](O)CO + [H] | 395.5 |
| ethynyl | C#CCC(O)CC=O | C#CC[C](O)CC=O + [H] | 396.6 |
| cyano | N#CCC(O)CC=O | N#CC[C](O)CC=O + [H] | 397.3 |

Proton affinity:

| substituent | molecule | product | proton affinity (kJ/mol) |
| --- | --- | --- | --- |
| nitro | O=C(NC[N+](=O)[O-])c1cccc(CO)c1 | O=[N+]([O-])CNC(=[OH+])c1cccc(CO)c1 | 876.9 |
| cyano | N#CCNC(=O)c1cccc(CO)c1 | N#CCNC(=[OH+])c1cccc(CO)c1 | 880.7 |
| trifluoromethyl | O=C(NCC(F)(F)F)c1cccc(CO)c1 | OCc1cccc(C(=[OH+])NCC(F)(F)F)c1 | 892.6 |
| chloro | O=C(NCCl)c1cccc(CO)c1 | OCc1cccc(C(=[OH+])NCCl)c1 | 893.3 |
| bromo | O=C(NCBr)c1cccc(CO)c1 | OCc1cccc(C(=[OH+])NCBr)c1 | 894.1 |
| fluoro | O=C(NCF)c1cccc(CO)c1 | OCc1cccc(C(=[OH+])NCF)c1 | 898.2 |
| mercapto | O=C(NCS)c1cccc(CO)c1 | OCc1cccc(C(=[OH+])NCS)c1 | 906.3 |
| hydroxy | O=C(NCO)c1cccc(CO)c1 | OCNC(=[OH+])c1cccc(CO)c1 | 908.3 |
| methylsulfonyl | CS(=O)(=O)CNC(=O)c1cccc(CO)c1 | CS(=O)(=O)CNC(=[OH+])c1cccc(CO)c1 | 908.4 |
| methoxy | COCNC(=O)c1cccc(CO)c1 | COCNC(=[OH+])c1cccc(CO)c1 | 912.3 |
| ethynyl | C#CCNC(=O)c1cccc(CO)c1 | C#CCNC(=[OH+])c1cccc(CO)c1 | 915.1 |
| formyl | O=CCNC(=O)c1cccc(CO)c1 | O=CCNC(=[OH+])c1cccc(CO)c1 | 916.3 |
| carboxy | O=C(O)CNC(=O)c1cccc(CO)c1 | O=C(O)CNC(=[OH+])c1cccc(CO)c1 | 916.7 |
| H | CNC(=O)c1cccc(CO)c1 | CNC(=[OH+])c1cccc(CO)c1 | 923.8 |
| amino | NCNC(=O)c1cccc(CO)c1 | NCNC(=[OH+])c1cccc(CO)c1 | 926.4 |
| methylthio | CSCNC(=O)c1cccc(CO)c1 | CSCNC(=[OH+])c1cccc(CO)c1 | 926.5 |
| vinyl | C=CCNC(=O)c1cccc(CO)c1 | C=CCNC(=[OH+])c1cccc(CO)c1 | 927.3 |
| acetyl | CC(=O)CNC(=O)c1cccc(CO)c1 | CC(=O)CNC(=[OH+])c1cccc(CO)c1 | 927.7 |
| methoxycarbonyl | COC(=O)CNC(=O)c1cccc(CO)c1 | COC(=O)CNC(=[OH+])c1cccc(CO)c1 | 928.9 |
| methyl | CCNC(=O)c1cccc(CO)c1 | CCNC(=[OH+])c1cccc(CO)c1 | 929.1 |
| ethyl | CCCNC(=O)c1cccc(CO)c1 | CCCNC(=[OH+])c1cccc(CO)c1 | 931.4 |
| isopropyl | CC(C)CNC(=O)c1cccc(CO)c1 | CC(C)CNC(=[OH+])c1cccc(CO)c1 | 934.6 |
| phenyl | O=C(NCc1ccccc1)c1cccc(CO)c1 | OCc1cccc(C(=[OH+])NCc2ccccc2)c1 | 934.9 |
| tert-butyl | CC(C)(C)CNC(=O)c1cccc(CO)c1 | CC(C)(C)CNC(=[OH+])c1cccc(CO)c1 | 934.9 |
| acetoxy | CC(=O)OCNC(=O)c1cccc(CO)c1 | CC(=O)OCNC(=[OH+])c1cccc(CO)c1 | 935.9 |
| cyclopropyl | O=C(NCC1CC1)c1cccc(CO)c1 | OCc1cccc(C(=[OH+])NCC2CC2)c1 | 936.2 |
| carbamoyl | NC(=O)CNC(=O)c1cccc(CO)c1 | NC(=O)CNC(=[OH+])c1cccc(CO)c1 | 945.3 |
| aminomethyl | NCCNC(=O)c1cccc(CO)c1 | NCCNC(=[OH+])c1cccc(CO)c1 | 948.4 |
| hydroxymethyl | O=C(NCCO)c1cccc(CO)c1 | OCCNC(=[OH+])c1cccc(CO)c1 | 950.8 |
| acetamido | CC(=O)NCNC(=O)c1cccc(CO)c1 | CC(=O)NCNC(=[OH+])c1cccc(CO)c1 | 960.9 |
| dimethylamino | CN(C)CNC(=O)c1cccc(CO)c1 | CN(C)CNC(=[OH+])c1cccc(CO)c1 | 970.3 |